**Isomers (computed, isolated molecules, 298.15 K)**

C10H12O3 (±1 kJ/mol):

isomer	ΔH relative to the lowest isomer listed (kJ/mol)
CC#C[C@H](O)/C=C/C(=O)CC(C)=O	0.0
CC#C[C@H](O)/C=C\C(=O)CC(C)=O	7.2

C11H17NO (±2 kJ/mol):

isomer	ΔH relative to the lowest isomer listed (kJ/mol)
COc1cccc([C@H](C)CCN)c1	0.0
Cc1cccc(N(C)C)c1CCO	4.9

C12H23NO4Si (±1.2 kJ/mol):

isomer	ΔH relative to the lowest isomer listed (kJ/mol)
C[Si@](CO)(CC(=O)O)[C@]1(CCO)[C@H]2NCCC[C@H]21	0.0
C[Si@](CO)(CC(=O)O)[C@@]1(CCO)[C@H]2CCCN[C@H]21	4.5
C[Si@](CO)(CC(=O)O)[C@]1(CCO)[C@@H]2CCCN[C@H]21	103.2
C[Si@](CO)(CC(=O)O)[C@@]1(CCO)[C@H]2CCCN[C@@H]21	109.3

C7H10O3 (±0.8 kJ/mol):

isomer	ΔH relative to the lowest isomer listed (kJ/mol)
C/C=C/C(=O)COC(C)=O	0.0
C/C=C\C(=O)COC(C)=O	8.0

C4H3F4NO (±1.9 kJ/mol):

isomer	ΔH relative to the lowest isomer listed (kJ/mol)
O=C1N[C@H](F)[C@H]1C(F)(F)F	0.0
N#C[C@H](F)COC(F)(F)F	49.8
O=C(CF)/N=C/C(F)(F)F	74.6
F/N=C/C=C\OC(F)(F)F	239.6

C10H10F3NO2S2 (±3 kJ/mol):

isomer	ΔH relative to the lowest isomer listed (kJ/mol)
O=C(C[C@H]1CSCS1)n1ccc(OC(F)(F)F)c1	0.0
CS/C(=N/O)c1cccc(OC(F)(F)F)c1SC	143.1